Isomers, computed (isolated molecules, 298.15 K, machine-learned potential, ±0.3 kcal/mol)

**C11H20**

isomer: relative enthalpy (kcal/mol)
C[C@H]1CCC[C@@H]2CCC[C@@H]2C1: 1.1
C[C@H]1CCC[C@@H]2CCC[C@H]2C1: 0.7
C[C@H]1CCC[C@H]2CCC[C@@H]2C1: 0.8
C[C@H]1CCC[C@H]2CCC[C@H]2C1: 0.0

**C14H21FN4O**

Oc1ncnc2c1CCC[C@H]2NC[C@@]1(F)CCCNC1: 0.0
Oc1ncnc2c1CCC[C@H]2NC[C@]1(F)CCCNC1: 0.3